## Computed geometry (gas phase, Å, at the energy minimum)

33
C14H17ClO
C -0.833 -0.689 -1.085
C 2.900 -1.206 0.467
C 0.782 1.197 -1.561
C -3.240 -1.480 -1.171
C -0.745 -1.261 0.332
C -0.998 3.085 -0.568
C -2.175 -0.905 -1.728
H 0.856 -1.466 4.435
C 0.667 -1.665 2.343
Cl 0.701 5.145 -0.982
H 3.567 -1.645 -0.270
C 0.608 -1.034 0.985
H -1.506 -0.805 0.969
H -4.160 -1.589 -1.727
C 1.150 2.538 -1.530
H -1.684 3.828 -0.189
O 1.587 -1.590 0.116
H 0.792 0.044 1.086
H 3.004 -0.116 0.445
H 1.479 0.460 -1.938
C -1.349 1.742 -0.609
H 2.118 2.858 -1.887
C 0.254 3.471 -1.029
H -0.088 -1.208 -1.693
H -0.942 -2.335 0.300
H -2.327 1.438 -0.258
C -0.466 0.781 -1.101
H 3.174 -1.563 1.462
H 0.550 -2.744 2.367
H 0.966 0.096 3.454
H -2.254 -0.539 -2.747
H -3.228 -1.863 -0.160
C 0.841 -0.979 3.471

Structure: C=C[C@H](C[C@@H](C=C)c1ccc(Cl)cc1)OC

33
C14H17FO
C -0.048 1.475 -0.478
H -1.365 -1.282 3.593
H 2.372 -2.738 2.140
C -0.595 -0.949 -1.024
C 0.145 0.321 -1.448
C 0.534 -2.030 2.967
H 2.010 2.912 0.616
C -0.706 -1.458 2.756
H 0.271 3.118 -1.905
C 0.357 -2.095 -3.076
C 1.644 3.306 -0.324
H -2.030 -0.667 1.266
C 0.638 2.715 -0.966
H -2.857 2.605 0.762
H -1.349 3.530 0.596
F 0.896 -2.355 4.221
C 1.415 -2.284 1.931
H 0.422 -2.975 -3.699
H 0.364 1.203 0.503
H -1.661 -0.713 -1.003
H -1.408 2.118 1.674
C -1.069 -1.127 1.454
H 2.130 4.186 -0.717
H 1.704 -2.149 -0.186
H -0.946 -2.997 -1.723
C 1.032 -1.947 0.638
C -1.774 2.532 0.728
O -1.450 1.679 -0.349
H 1.217 0.123 -1.525
H 0.925 -1.230 -3.387
C -0.210 -1.364 0.382
H -0.205 0.631 -2.435
C -0.403 -2.094 -1.981

Structure: C=C[C@H](C[C@@H](C=C)c1ccc(F)cc1)OC

35
C13H18BNO2
C 1.644 0.092 -1.709
H -1.111 -0.906 4.720
H 2.196 -0.891 4.412
H 1.393 0.024 1.143
H 2.764 -0.896 -5.370
C -1.228 2.749 0.221
H -0.417 1.072 2.542
H -2.241 2.369 0.278
H 1.257 -1.369 -5.870
H 3.244 -0.236 -3.098
H -0.656 -1.419 -4.400
O -0.155 -0.958 4.795
H 0.355 -1.354 0.857
H -1.375 0.184 -0.131
N 1.908 -1.353 -5.103
H -1.594 -0.661 -2.258
H -1.089 3.816 0.323
H 2.308 0.510 -0.963
C -2.832 0.096 2.870
C 0.279 -0.019 -1.442
C -1.761 -0.548 2.398
C -0.005 -0.991 -3.649
H -1.889 -1.558 2.015
H -3.809 -0.364 2.877
C -0.311 0.438 -0.127
C 2.180 -0.327 -2.918
C -0.530 -0.566 -2.435
C 0.348 -0.280 1.062
C -0.360 -0.015 2.394
H 0.808 2.338 -0.027
H -2.754 1.109 3.246
C 1.360 -0.873 -3.907
O 1.815 -0.583 3.587
C -0.197 1.929 0.024
B 0.455 -0.556 3.643

Structure: C=C[C@H](C[C@@H](C=C)c1ccc(N)cc1)B(O)O

35
C14H19NO
C -2.744 -0.636 -0.984
H 1.537 4.665 -0.703
H 0.210 -1.134 5.177
C 0.532 0.513 -1.725
H -0.235 -1.312 -0.876
H 1.566 0.163 -1.737
C -0.510 -2.750 -2.949
H 1.716 -1.659 4.725
C 0.676 -0.745 3.242
H -2.089 0.236 -2.782
C 0.288 1.409 -0.504
H -3.775 -0.330 -1.097
H 2.279 2.363 -0.454
C 0.431 0.652 0.801
C 1.220 2.588 -0.543
H -0.223 4.105 -0.764
C 0.826 3.852 -0.678
H 2.400 -0.114 0.395
C -1.821 -0.327 -1.893
H -2.483 -1.196 -0.096
H -1.600 -2.723 -3.021
C 1.582 -0.076 1.103
H -1.495 1.225 1.538
N 0.770 -1.492 4.422
C 1.707 -0.766 2.302
H -0.233 -3.317 -2.055
H 2.608 -1.329 2.509
H -1.291 0.005 3.664
C -0.478 -0.019 2.949
H -0.735 1.788 -0.554
H 0.386 1.099 -2.635
O 0.046 -1.453 -2.916
C -0.590 0.668 1.747
C -0.374 -0.707 -1.781
H -0.104 -3.245 -3.827

Structure: C=C[C@@H](C[C@@H](C=C)OC)c1ccc(N)cc1

37
C15H19NO2
O -0.638 -1.048 4.094
H 2.790 -0.825 -2.599
C 0.613 0.665 -1.967
C -0.583 -1.887 1.916
C -0.885 0.969 -1.856
C 0.605 -0.757 0.124
H -0.490 -2.588 -0.100
H 1.170 1.479 -1.500
C 0.989 0.216 1.041
C -1.651 3.346 -1.782
H 4.410 -1.439 -0.927
H -1.192 -2.705 2.275
H 0.922 0.935 3.055
H -1.858 4.290 -2.265
C -1.207 2.298 -2.473
H 1.611 1.041 0.717
H -1.050 2.368 -3.543
H 0.463 -1.458 -1.867
C -0.194 -0.897 2.818
H 0.883 0.648 -3.025
C 1.009 -0.676 -1.328
N -2.571 -0.793 -1.837
C 3.380 -1.271 -0.648
H 0.834 -0.023 5.139
H 3.116 -1.393 0.393
C -1.665 -0.115 -2.588
H -0.617 0.927 4.732
C -0.251 -0.058 5.027
C 0.600 0.159 2.378
C -0.184 -1.812 0.590
C 2.476 -0.931 -1.565
H -1.817 3.284 -0.714
H -1.172 0.988 -0.802
H -2.589 -0.698 -0.840
H -3.065 -1.554 -2.267
O -1.493 -0.342 -3.771
H -0.703 -0.344 5.971

Structure: C=C[C@H](C[C@@H](C=C)c1ccc(OC)cc1)C(N)=O

32
C14H16O2
H 0.227 -0.098 4.152
C -1.331 -1.151 3.116
O -2.484 1.164 -2.448
H -1.360 -1.781 -0.212
H 1.169 -3.113 0.602
H -1.119 1.241 -0.428
C 1.057 -0.492 -0.415
O -0.931 2.482 -3.381
C -1.279 1.774 -2.473
H -1.924 -1.319 4.004
C -1.771 -1.619 1.882
C 1.797 -1.727 -0.863
C -0.124 -0.466 3.199
H 2.337 -3.748 -0.684
H 0.009 2.725 1.081
C 0.634 -0.253 2.052
H 1.573 0.283 2.118
C 1.762 -2.926 -0.283
H 0.939 0.232 -2.439
H -2.931 1.418 -3.265
C 0.531 2.491 -0.946
H -2.708 -2.152 1.809
H 1.368 3.815 0.460
C -0.446 1.403 -1.270
C 0.643 3.039 0.262
H -0.485 -0.657 -1.923
H 1.810 0.258 -0.152
C 0.205 -0.718 0.810
H 1.168 2.819 -1.760
H 2.412 -1.590 -1.747
C -1.008 -1.405 0.740
C 0.260 0.072 -1.598

Structure: C=C[C@@H](C[C@@H](C=C)C(=O)O)c1ccccc1